Conformers, calculated (isolated molecules, atoms numbered as in the SMILES, hydrogens last, machine-learned potential, ±0.4 kJ/mol):

CS[C@H]1C=C1CF:

conformer	shape	ΔE (kJ/mol)
1	C1-S2-C3-C4 -157°; C4-C5-C6-F7 -3°	0.00
2	C1-S2-C3-C4 76°; C4-C5-C6-F7 -3°	0.33
3	C1-S2-C3-C4 -152°; C4-C5-C6-F7 -150°	0.84
4	C1-S2-C3-C4 -142°; C4-C5-C6-F7 145°	2.64
5	C1-S2-C3-C4 81°; C4-C5-C6-F7 -140°	3.36

14
CS[C@H]1C=C1CF conformer 1, 0.00 kJ/mol
C -1.037 -1.307 -1.762
S 0.712 -1.185 -1.342
C 0.543 -0.819 0.407
C 1.655 -0.135 1.131
C 0.607 0.592 0.909
C -0.123 1.864 0.926
F 0.635 2.866 1.496
H -1.522 -2.073 -1.160
H -1.100 -1.591 -2.809
H -1.541 -0.353 -1.621
H -0.070 -1.553 0.926
H 2.659 -0.231 1.495
H -0.369 2.157 -0.095
H -1.047 1.768 1.498

14
CS[C@H]1C=C1CF conformer 2, 0.33 kJ/mol
C -0.544 -2.596 -0.644
S 0.787 -1.507 -0.104
C 0.075 0.062 -0.605
C -1.028 0.705 0.184
C 0.144 1.233 0.323
C 1.079 2.193 0.921
F 0.424 3.047 1.783
H -0.242 -3.615 -0.417
H -0.705 -2.504 -1.716
H -1.464 -2.369 -0.110
H 0.135 0.231 -1.677
H -2.070 0.672 0.436
H 1.848 1.659 1.481
H 1.560 2.790 0.145

14
CS[C@H]1C=C1CF conformer 3, 0.84 kJ/mol
C 1.957 1.180 0.518
S 0.301 1.532 1.141
C -0.366 -0.129 1.051
C -1.835 -0.335 0.862
C -1.095 -0.597 -0.170
C -0.917 -0.897 -1.597
F 0.215 -1.673 -1.784
H 2.464 0.466 1.163
H 2.510 2.116 0.525
H 1.914 0.793 -0.497
H 0.204 -0.846 1.636
H -2.805 -0.205 1.304
H -1.770 -1.437 -2.003
H -0.777 0.033 -2.151

14
CS[C@H]1C=C1CF conformer 4, 2.64 kJ/mol
C 0.759 -0.209 -2.168
S 0.462 -1.622 -1.087
C -0.766 -0.895 -0.007
C -0.751 -1.220 1.455
C -0.358 -0.025 1.147
C 0.080 1.329 1.523
F 1.030 1.790 0.626
H -0.160 0.091 -2.668
H 1.165 0.623 -1.599
H 1.480 -0.526 -2.918
H -1.719 -0.722 -0.501
H -0.980 -1.970 2.188
H 0.522 1.338 2.517
H -0.763 2.020 1.492

CS[C@H]1C=C1CN:

conformer	shape	ΔE (kJ/mol)
1	C1-S2-C3-C4 83°; C4-C5-C6-N7 118°; C5-C6-N7-H15 61°	0.00
2	C1-S2-C3-C4 -153°; C4-C5-C6-N7 -2°; C5-C6-N7-H15 58°	0.16
3	C1-S2-C3-C4 77°; C4-C5-C6-N7 -2°; C5-C6-N7-H15 59°	0.57
4	C1-S2-C3-C4 84°; C4-C5-C6-N7 -129°; C5-C6-N7-H15 57°	2.35
5	C1-S2-C3-C4 -149°; C4-C5-C6-N7 -131°; C5-C6-N7-H15 58°	2.36

16
CS[C@H]1C=C1CN conformer 1, 0.00 kJ/mol
C 0.861 2.713 -0.804
S 0.924 0.921 -0.992
C 0.285 0.446 0.616
C -1.193 0.400 0.882
C -0.613 -0.748 0.719
C -0.602 -2.218 0.526
N 0.008 -2.632 -0.734
H -0.165 3.048 -0.671
H 1.467 3.029 0.043
H 1.267 3.152 -1.712
H 0.976 0.674 1.424
H -2.070 0.993 1.055
H -0.047 -2.683 1.342
H -1.621 -2.600 0.570
H 0.975 -2.332 -0.759
H -0.450 -2.163 -1.505

16
CS[C@H]1C=C1CN conformer 2, 0.16 kJ/mol
C 1.310 0.421 2.465
S -0.273 1.137 1.984
C -0.873 -0.205 0.953
C -1.839 0.084 -0.150
C -0.631 -0.203 -0.527
C 0.400 -0.352 -1.578
N -0.041 -0.089 -2.940
H 1.789 1.119 3.148
H 1.951 0.273 1.598
H 1.161 -0.526 2.980
H -0.939 -1.145 1.496
H -2.845 0.384 -0.374
H 1.225 0.323 -1.339
H 0.812 -1.361 -1.528
H -0.408 0.851 -3.005
H -0.800 -0.712 -3.183

16
CS[C@H]1C=C1CN conformer 3, 0.57 kJ/mol
C 0.379 2.954 -1.119
S -0.728 1.536 -1.225
C 0.433 0.242 -0.782
C 0.847 0.020 0.644
C 0.005 -0.839 0.162
C -0.874 -2.021 0.313
N -0.856 -2.652 1.624
H -0.192 3.835 -1.402
H 1.217 2.840 -1.805
H 0.747 3.079 -0.103
H 1.127 0.007 -1.586
H 1.442 0.399 1.453
H -1.896 -1.718 0.080
H -0.601 -2.762 -0.441
H -1.136 -1.983 2.330
H 0.086 -2.937 1.857

16
CS[C@H]1C=C1CN conformer 4, 2.35 kJ/mol
C -2.233 0.575 -2.104
S -1.400 -0.683 -1.119
C -0.078 0.321 -0.443
C -0.275 1.165 0.784
C 0.402 0.073 0.954
C 1.179 -0.897 1.764
N 2.462 -1.274 1.181
H -3.058 0.090 -2.621
H -1.553 0.996 -2.842
H -2.625 1.366 -1.469
H 0.634 0.639 -1.202
H -0.727 2.058 1.170
H 1.349 -0.484 2.757
H 0.583 -1.801 1.891
H 3.026 -0.449 1.027
H 2.315 -1.696 0.273

CS[C@H]1C=C1NC(C)=O:

conformer	shape	ΔE (kJ/mol)
1	C1-S2-C3-C4 -156°; C4-C5-N6-C7 2°; C5-N6-C7-C8 0°	0.00
2	C1-S2-C3-C4 84°; C4-C5-N6-C7 0°; C5-N6-C7-C8 0°	0.11
3	C1-S2-C3-C4 88°; C4-C5-N6-C7 -178°; C5-N6-C7-C8 1°	0.56
4	C1-S2-C3-C4 167°; C4-C5-N6-C7 177°; C5-N6-C7-C8 0°	1.29
5	C1-S2-C3-C4 84°; C4-C5-N6-C7 -1°; C5-N6-C7-C8 -179°	4.70

18
CS[C@H]1C=C1NC(C)=O conformer 1, 0.00 kJ/mol
C 0.084 -3.356 0.028
S -0.999 -2.277 0.984
C -1.236 -0.976 -0.237
C -1.604 0.409 0.212
C -0.391 0.241 -0.223
N 0.870 0.674 -0.483
C 1.374 1.937 -0.201
C 0.413 2.888 0.449
O 2.520 2.203 -0.480
H -0.381 -3.624 -0.918
H 1.048 -2.885 -0.152
H 0.237 -4.262 0.611
H -1.619 -1.362 -1.180
H -2.365 1.010 0.668
H 1.525 0.034 -0.902
H 0.062 2.477 1.395
H 0.922 3.830 0.615
H -0.459 3.039 -0.186

18
CS[C@H]1C=C1NC(C)=O conformer 2, 0.11 kJ/mol
C 0.485 0.920 -3.512
S -0.527 1.358 -2.086
C -0.470 -0.224 -1.233
C 0.671 -0.596 -0.318
C -0.446 -0.248 0.244
N -1.227 0.013 1.325
C -0.833 -0.075 2.654
C 0.590 -0.493 2.882
O -1.622 0.179 3.534
H 0.506 1.783 -4.172
H 0.050 0.078 -4.046
H 1.499 0.680 -3.202
H -1.007 -1.003 -1.772
H 1.700 -0.892 -0.268
H -2.179 0.305 1.173
H 1.270 0.206 2.397
H 0.767 -1.477 2.450
H 0.774 -0.515 3.950

18
CS[C@H]1C=C1NC(C)=O conformer 3, 0.56 kJ/mol
C -0.546 2.460 2.031
S -0.777 0.763 1.469
C 0.443 0.764 0.144
C 1.884 0.408 0.392
C 1.150 -0.486 -0.199
N 0.998 -1.734 -0.718
C -0.127 -2.256 -1.343
C -1.317 -1.351 -1.481
O -0.099 -3.397 -1.747
H -1.283 2.649 2.807
H -0.711 3.157 1.211
H 0.452 2.597 2.441
H 0.183 1.470 -0.644
H 2.801 0.721 0.849
H 1.775 -2.375 -0.663
H -1.056 -0.455 -2.040
H -1.682 -1.033 -0.505
H -2.091 -1.901 -2.004

18
CS[C@H]1C=C1NC(C)=O conformer 4, 1.29 kJ/mol
C -0.702 0.497 -2.599
S 0.893 0.006 -1.920
C 0.329 -1.160 -0.653
C 1.313 -2.074 -0.001
C 0.862 -1.090 0.725
N 0.896 -0.376 1.882
C 0.158 0.758 2.189
C -0.793 1.250 1.136
O 0.315 1.295 3.262
H -1.297 1.045 -1.871
H -0.499 1.144 -3.449
H -1.254 -0.374 -2.945
H -0.694 -1.481 -0.845
H 1.990 -2.891 -0.155
H 1.546 -0.656 2.601
H -1.525 0.483 0.890
H -1.294 2.130 1.524
H -0.245 1.495 0.227

CS[C@H]1C=C1[SiH3]:

conformer	shape	ΔE (kJ/mol)
1	C1-S2-C3-C4 -143°	0.00
2	C1-S2-C3-C4 87°	2.53

14
CS[C@H]1C=C1[SiH3] conformer 1, 0.00 kJ/mol
C 2.290 0.361 0.224
S 1.471 0.605 -1.363
C -0.154 1.043 -0.762
C -1.362 0.586 -1.481
C -1.155 -0.039 -0.356
Si -1.529 -1.298 0.923
H 3.333 0.133 0.019
H 1.842 -0.471 0.765
H 2.238 1.266 0.826
H -0.172 1.994 -0.237
H -1.956 0.706 -2.367
H -0.385 -2.223 1.022
H -2.749 -2.043 0.569
H -1.713 -0.619 2.218

14
CS[C@H]1C=C1[SiH3] conformer 2, 2.53 kJ/mol
C 0.700 0.979 2.612
S -0.646 0.553 1.490
C 0.293 0.474 -0.032
C 0.984 -0.768 -0.452
C -0.114 -0.519 -1.109
Si -1.396 -0.913 -2.364
H 0.274 1.086 3.607
H 1.158 1.921 2.322
H 1.450 0.191 2.628
H 0.685 1.440 -0.339
H 1.824 -1.415 -0.282
H -2.668 -1.207 -1.681
H -0.968 -2.079 -3.157
H -1.573 0.256 -3.243

CS[C@H]1C=C1c1ccc(N)cc1:

conformer	shape	ΔE (kJ/mol)
1	C1-S2-C3-C4 81°; C4-C5-C6-C7 -4°; C8-C9-N10-H20 -26°	0.00
2	C1-S2-C3-C4 -155°; C4-C5-C6-C7 2°; C8-C9-N10-H20 157°	0.74

CS[C@H]1C=C1c1ccncc1:

conformer	shape	ΔE (kJ/mol)
1	C1-S2-C3-C4 84°; C4-C5-C6-C7 -6°	0.00
2	C1-S2-C3-C4 -151°; C4-C5-C6-C7 3°	1.01
3	C1-S2-C3-C4 -156°; C4-C5-C6-C7 179°	1.02